**Bonds broken and formed (calculated, gas phase, 298.15 K, bond dissociation enthalpies in kcal/mol, from a machine-learned potential, ±0.6 kcal/mol)**

CC(=O)C1CCN(c2ccccc2)C1 + S (hydrogen sulfide) -> SC1CCN(c2ccccc2)C1 + CC=O (acetaldehyde): ΔH 9.8 kcal/mol
  broken: C-C in CC(=O)C1CCN(c2ccccc2)C1 81.1, S-H in S (hydrogen sulfide) 90.9
  formed: C-S in SC1CCN(c2ccccc2)C1 73.1, C-H in CC=O (acetaldehyde) 89.1